**Calculated reaction energies (gas phase, 298.15 K, ±0.8 kcal/mol)**

reaction: ΔH (kcal/mol) | ΔG (kcal/mol) | log10 K
C[Si](C)(C)C=NCc1ccc(Cl)cc1 + methane (C) = CN=C[Si](C)(C)C + Cc1ccc(Cl)cc1: 3.7 | -0.1 | 0.1
C[Si](C)(C)CN=CC1CC1 + hydrogen ([H][H]) = C[Si](C)(C)CNCC1CC1: -17.0 | -8.4 | 6.1
C[Si](C)(C)CN=Cc1ccccc1 + nitric acid (O[N+](=O)[O-]) = C[Si](C)(C)CN=Cc1cccc([N+](=O)[O-])c1 + water (O): -30.6 | -28.9 | 21.2
Cc1ccc(C=NCc2ccncc2)cc1 + nitric acid (O[N+](=O)[O-]) = Cc1ccc(C=NCc2ccnc([N+](=O)[O-])c2)cc1 + water (O): -29.4 | -27.7 | 20.3
Cc1ccc(CN=CC#N)cc1 + methane (C) = CN=CC#N + Cc1ccc(C)cc1: 3.4 | 0.8 | -0.6
ClC=NCCc1ccccc1 + chlorine (ClCl) = ClC=NCC(Cl)c1ccccc1 + hydrogen chloride (Cl): -28.9 | -28.4 | 20.8